# Calculated proton affinities (gas phase, 298.15 K, from a machine-learned potential, ±0.5 kcal/mol)

## O=C(CCl)c1cccc(Cc2ccccc2)c1

ion formed: atom; proton affinity (kcal/mol)
[OH+]=C(CCl)c1cccc(Cc2ccccc2)c1: O; 208.7

## CS(=O)(=O)CC(=S)CN

CS(=O)(=O)CC(=S)C[NH3+]: N; 220.8
CS(=O)(=O)CC(=[SH+])CN: S; 199.4

## COCNS(=O)(=O)CS

C[OH+]CNS(=O)(=O)CS: O; 197.9
COCNS(=O)(=[OH+])CS: O; 195.7
COCNS(=O)(=O)C[SH2+]: S; 185.8

## N#CCOC(=O)c1cccc(C(N)=O)c1

N#CCOC(=O)c1cccc(C(N)=[OH+])c1: O; 208.1
N#CCOC(=[OH+])c1cccc(C(N)=O)c1: O; 192.7
[NH+]#CCOC(=O)c1cccc(C(N)=O)c1: N; 184.8

## C=C(C=CC#N)c1ccco1

C=C(C=CC#[NH+])c1ccco1: N; 197.1

## C=Cc1ccc([N+](=O)[O-])cn1

C=Cc1ccc([N+](=O)[O-])c[nH+]1: N; 212.2

## NC(=O)c1cccc(C(=O)NC[N+](=O)[O-])c1

NC(=[OH+])c1cccc(C(=O)NC[N+](=O)[O-])c1: O; 208.9
NC(=O)c1cccc(C(=[OH+])NC[N+](=O)[O-])c1: O; 206.0

## COc1ccc([SiH3])cc1

C[OH+]c1ccc([SiH3])cc1: O; 186.2

## Sc1nnc2c(n1)CCCC2

Sc1nc2c(n[nH+]1)CCCC2: N; 220.6
Sc1n[nH+]c2c(n1)CCCC2: N; 218.1
Sc1nnc2c([nH+]1)CCCC2: N; 210.1
[SH2+]c1nnc2c(n1)CCCC2: S; 183.7

## C#CCC1(Br)CC1(N)F

C#CCC1(Br)CC1([NH3+])F: N; 206.0